Torsional profiles, calculated (gas phase, the rest relaxed at each angle, atoms numbered as in the SMILES, hydrogens last, ±0.1 kcal/mol)

O=C[C@@H]1CCC(=O)N1:

O1-C2-C3-C4 angle (degrees): energy (kcal/mol)
-120: 0.6
-60: 0.8
0: 1.1
60: 2.4
120: 0.0
180: 2.5

CC#CCC(N)=S:

C3-C4-C5-N6 angle (degrees): energy (kcal/mol)
-120: 4.4
-60: 1.9
0: 0.0
60: 1.9
120: 4.4
180: 4.5